**Calculated reaction energies (isolated molecules, 298.15 K, ±3 kJ/mol)**

reaction,type,ΔH (kJ/mol),ΔG (kJ/mol)
O=[N+]([O-])C1CCSN1 + 3 [H][H] (hydrogen) = NC1CCSN1 + 2 O (water),reduction of the nitro group with hydrogen,-454,-439
O=[N+]([O-])C1CCSN1 + ClCl (chlorine) = O=[N+]([O-])C1(Cl)CCSN1 + Cl (hydrogen chloride),chlorination of a saturated carbon,-113,-109
O=[N+]([O-])C1CCc2[nH]ccc2C1 + 3 [H][H] (hydrogen) = NC1CCc2[nH]ccc2C1 + 2 O (water),reduction of the nitro group with hydrogen,-429,-415
O=[N+]([O-])C1CCc2[nH]ccc2C1 + ClCl (chlorine) = O=[N+]([O-])C1CCc2[nH]c(Cl)cc2C1 + Cl (hydrogen chloride),chlorination of the aromatic ring,-113,-111
O=[N+]([O-])C1CNCO1 + ClCl (chlorine) = O=[N+]([O-])C1OCNC1Cl + Cl (hydrogen chloride),chlorination of a saturated carbon,-118,-116
O=[N+]([O-])C1CNCO1 + ClCl (chlorine) = O=[N+]([O-])C1(Cl)CNCO1 + Cl (hydrogen chloride),chlorination of a saturated carbon,-107,-103
O=[N+]([O-])C1NCCC1Cl = O=[N+]([O-])C1=CCCN1 + Cl (hydrogen chloride),loss of hydrogen chloride,63,19
O=[N+]([O-])C1NCCC1Cl + ClCl (chlorine) = O=[N+]([O-])C1NCC(Cl)C1Cl + Cl (hydrogen chloride),chlorination of a saturated carbon,-106,-103